Calculated conformers (isolated molecules, atoms numbered as in the SMILES, hydrogens last, ±0.1 kcal/mol)

**CN[C@@H]1C[C@](S)(C=O)C(C)(C)[C@@]1(/C=N\O)OC/C=N\O**

| conformer | shape | relative energy (kcal/mol) |
| --- | --- | --- |
| 1 | C1-N2-C3-C4 -68°; C4-C5-S6-H28 -180°; C4-C5-C7-O8 1°; C9-C12-C13-N14 90°; C13-N14-O15-H37 179° | 0.00 |
| 2 | C1-N2-C3-C4 -72°; C4-C5-S6-H28 -174°; C4-C5-C7-O8 -4°; C9-C12-C13-N14 169°; C13-N14-O15-H37 35°; hydrogen bond O15-H···N2 1.82 Å | 1.83 |
| 3 | C1-N2-C3-C4 25°; C4-C5-S6-H28 -60°; C4-C5-C7-O8 7°; C9-C12-C13-N14 73°; C13-N14-O15-H37 179° | 2.00 |
| 4 | C1-N2-C3-C4 -78°; C4-C5-S6-H28 -57°; C4-C5-C7-O8 8°; C9-C12-C13-N14 -77°; C13-N14-O15-H37 -175° | 4.01 |
| 5 | C1-N2-C3-C4 -153°; C4-C5-S6-H28 -174°; C4-C5-C7-O8 -149°; C9-C12-C13-N14 158°; C13-N14-O15-H37 -179° | 4.34 |

**O=S(=O)(N[C@@H]1NCN[C@@H]2CCCC[C@@H]12)c1ccco1**

| conformer | shape | relative energy (kcal/mol) |
| --- | --- | --- |
| 1 | O1-S2-N4-C5 -172°; S2-N4-C5-N6 80°; O1-S2-C15-C16 11°; N4 on C5 equatorial; C10 on C9 equatorial; C13 on C14 equatorial; N8 on C9 equatorial; C5 on C14 equatorial | 0.00 |
| 2 | O1-S2-N4-C5 176°; S2-N4-C5-N6 -105°; O1-S2-C15-C16 9°; N4 on C5 equatorial; C10 on C9 equatorial; C13 on C14 equatorial; N8 on C9 equatorial; C5 on C14 equatorial | 0.53 |
| 3 | O1-S2-N4-C5 -177°; S2-N4-C5-N6 -83°; O1-S2-C15-C16 -130° | 3.78 |
| 4 | O1-S2-N4-C5 -20°; S2-N4-C5-N6 67°; O1-S2-C15-C16 -156°; hydrogen bond N6-H···O1 2.21 Å | 4.27 |

**O=S(=O)(N[C@@H]1NCN[C@@H]2CCCC[C@H]12)c1ccco1**

| conformer | shape | relative energy (kcal/mol) |
| --- | --- | --- |
| 1 | O1-S2-N4-C5 148°; S2-N4-C5-N6 -163°; O1-S2-C15-C16 16°; N4 on C5 equatorial; C10 on C9 equatorial; C13 on C14 axial; N8 on C9 axial; C5 on C14 equatorial | 0.00 |
| 2 | O1-S2-N4-C5 -178°; S2-N4-C5-N6 -142°; O1-S2-C15-C16 -131°; N4 on C5 equatorial; C10 on C9 equatorial; C13 on C14 axial; N8 on C9 axial; C5 on C14 equatorial | 0.81 |
| 3 | O1-S2-N4-C5 -176°; S2-N4-C5-N6 -148°; O1-S2-C15-C16 -133° | 5.09 |

**O=S(=O)(N[C@@H]1NCN[C@H]2CCCC[C@H]12)c1ccco1**

| conformer | shape | relative energy (kcal/mol) |
| --- | --- | --- |
| 1 | O1-S2-N4-C5 -53°; S2-N4-C5-N6 -97°; O1-S2-C15-C16 -2° | 0.00 |
| 2 | O1-S2-N4-C5 -49°; S2-N4-C5-N6 -84°; O1-S2-C15-C16 1° | 0.56 |
| 3 | O1-S2-N4-C5 173°; S2-N4-C5-N6 -98°; O1-S2-C15-C16 5° | 0.69 |
| 4 | O1-S2-N4-C5 -48°; S2-N4-C5-N6 -78°; O1-S2-C15-C16 -6° | 2.20 |
| 5 | O1-S2-N4-C5 152°; S2-N4-C5-N6 -98°; O1-S2-C15-C16 -132° | 4.74 |

**COc1cccc(C(=O)CBr)c1**

| conformer | shape | relative energy (kcal/mol) |
| --- | --- | --- |
| 1 | C1-O2-C3-C4 -180°; C6-C7-C8-O9 -180°; C7-C8-C10-Br11 76° | 0.00 |
| 2 | C1-O2-C3-C4 178°; C6-C7-C8-O9 0°; C7-C8-C10-Br11 75° | 0.65 |
| 3 | C1-O2-C3-C4 -1°; C6-C7-C8-O9 0°; C7-C8-C10-Br11 76° | 0.86 |
| 4 | C1-O2-C3-C4 0°; C6-C7-C8-O9 -178°; C7-C8-C10-Br11 74° | 0.97 |
| 5 | C1-O2-C3-C4 -179°; C6-C7-C8-O9 -179°; C7-C8-C10-Br11 180° | 1.23 |

**CS(=O)(=O)c1nc([N+](=O)[O-])nnc1O**

| conformer | shape | relative energy (kcal/mol) |
| --- | --- | --- |
| 1 | C1-S2-C5-N6 46°; N6-C7-N8-O9 146°; N12-C13-O14-H18 -174°; hydrogen bond O14-H···O3 1.80 Å | 0.00 |
| 2 | C1-S2-C5-N6 0°; N6-C7-N8-O9 0°; N12-C13-O14-H18 0° | 1.91 |
| 3 | C1-S2-C5-N6 122°; N6-C7-N8-O9 -1°; N12-C13-O14-H18 2° | 5.06 |
| 4 | C1-S2-C5-N6 -180°; N6-C7-N8-O9 -180°; N12-C13-O14-H18 0° | 6.86 |